## Computed conformers of C=CCC[C@@H](O)[C@@H](O)[SiH3] (isolated molecules, atoms numbered as in the SMILES, hydrogens last, ±0.4 kJ/mol)

conformer: shape | relative energy (kJ/mol)
- 1: C1-C2-C3-C4 -116°; C2-C3-C4-C5 67°; C3-C4-C5-O6 65°; C4-C5-O6-H18 176°; C4-C5-C7-O8 179° | 0.00
- 2: C1-C2-C3-C4 110°; C2-C3-C4-C5 59°; C3-C4-C5-O6 55°; C4-C5-O6-H18 172°; C4-C5-C7-O8 175° | 1.83
- 3: C1-C2-C3-C4 124°; C2-C3-C4-C5 -57°; C3-C4-C5-O6 -180°; C4-C5-O6-H18 175°; C4-C5-C7-O8 -179° | 2.06
- 4: C1-C2-C3-C4 114°; C2-C3-C4-C5 63°; C3-C4-C5-O6 60°; C4-C5-O6-H18 174°; C4-C5-C7-O8 180° | 2.35
- 5: C1-C2-C3-C4 120°; C2-C3-C4-C5 -174°; C3-C4-C5-O6 178°; C4-C5-O6-H18 175°; C4-C5-C7-O8 -179°; hydrogen bond O6-H···O8 2.23 Å | 3.58